# Geometry (calculated, isolated molecules, Å, at the energy minimum)

## CC(=O)C/C=C/CC(C)=O, C8H12O2

Rotational constants (GHz): 2.731, 0.556, 0.508

22
CC(=O)C/C=C/CC(C)=O
H -0.4872 2.2163 0.0751
C 3.2418 -1.4684 -1.2326
H -2.7278 0.5523 -0.1663
O -2.1159 1.7465 2.7242
C 1.9201 -0.7568 -1.1075
C 0.7650 -1.5820 -0.5640
H -0.8855 -0.3690 -1.3711
H -2.0158 3.0811 0.0059
H -0.8706 3.4467 1.3149
H 3.1338 -2.3515 -1.8625
C -1.2739 2.6596 0.6860
H 3.9836 -0.7990 -1.6557
O 1.7817 0.4041 -1.4214
H 0.6420 -2.4424 -1.2295
C -1.1246 -0.5545 0.6973
H 3.5703 -1.8111 -0.2509
H -0.7239 -0.9576 1.6222
H -3.1076 -0.1595 1.4224
C -0.4969 -0.7941 -0.4524
C -1.9340 1.6071 1.5353
H 1.0609 -1.9896 0.4057
C -2.3354 0.3219 0.8250

## CC(=O)C/C=C/CCO, C7H12O2

Rotational constants (GHz): 3.147, 0.870, 0.720

21
CC(=O)C/C=C/CCO
C -3.2499 0.1251 -1.2176
H -3.8456 0.9504 -0.8412
H 2.3864 -1.0913 1.4266
H 2.9683 1.1437 2.3153
O -1.6354 0.8548 0.3704
C 0.2776 -1.0248 -0.1717
H -3.7619 -0.8174 -1.0202
C -1.9040 0.1083 -0.5457
H -0.5772 -0.5165 -2.0693
C -0.8894 -0.8900 -1.0896
O 0.9670 1.0402 2.1994
H 3.4620 -0.2195 0.3242
C 2.4546 -0.2442 0.7435
H -3.1318 0.2061 -2.2981
H 0.1273 -1.6046 0.7326
H 2.3017 1.9069 0.8707
C 2.2123 1.0428 1.5386
H 0.2622 0.9712 1.5430
H -1.3993 -1.8391 -1.2683
H 1.5549 0.2554 -1.2151
C 1.4202 -0.3575 -0.3274

## CC(=O)C/C=C\CCO, C7H12O2

Rotational constants (GHz): 2.610, 1.047, 0.872

21
CC(=O)C/C=C\CCO
C -0.3922 1.4060 0.3520
H -0.8135 -1.3865 2.7524
H -0.1094 1.5809 -1.7683
H 3.1398 -0.1278 -2.2294
H -2.8407 -0.5194 1.5645
H 2.2703 1.3357 -2.7452
C -1.8658 -0.5239 1.0734
H 0.0389 2.3620 0.6246
C 1.5061 0.4363 -0.9744
H -0.5214 -0.0392 -1.2389
H 0.7555 -1.0345 1.0827
C 0.0449 0.8544 -0.9668
O 2.1021 0.1810 0.0500
C -1.2242 0.8220 1.2184
H 1.5355 -0.2374 -3.0054
H -1.5373 -2.5697 1.6614
H -2.0300 -0.7789 0.0263
H -1.4175 1.3431 2.1494
C -1.0056 -1.6203 1.7003
O 0.2013 -1.8194 0.9959
C 2.1632 0.3356 -2.3231

## CC(=O)C/C=C/F, C5H7FO

Rotational constants (GHz): 7.940, 1.107, 1.016

14
CC(=O)C/C=C/F
F -3.4444 0.0600 1.5007
C 1.0071 0.5325 0.0301
H -0.3546 0.0401 -1.5012
C 2.2782 -0.0639 -0.5157
H 3.1292 0.5351 -0.2092
O 1.0083 1.4913 0.7668
H -1.6552 1.4601 0.3032
H 2.2320 -0.1205 -1.6033
H -2.2794 -1.4892 0.9359
C -2.3526 -0.4125 0.8794
H -0.1873 -1.2117 -0.2985
C -1.4916 0.3924 0.2784
C -0.2831 -0.1308 -0.4216
H 2.3933 -1.0830 -0.1450